A relaxed molecule: computed positions (Å); atoms in the order of the SMILES, hydrogens last

17
C4H8N2O3
O 0.097 0.592 2.143
C -0.005 0.350 0.951
N 1.061 0.370 0.088
C 2.361 0.571 0.691
O 2.738 -0.454 1.571
N -1.207 0.036 0.364
C -1.415 0.079 -1.029
C -2.354 -0.851 -1.640
O -0.946 -1.045 -1.781
H 1.013 -0.268 -0.692
H 3.097 0.596 -0.107
H 2.338 1.533 1.201
H 2.132 -0.393 2.317
H -1.992 0.009 0.990
H -1.196 1.023 -1.515
H -2.848 -1.576 -1.006
H -2.873 -0.568 -2.546

Bonds of each atom but hydrogen, with their lengths:
O1: C2 1.221
C2: O1 1.221, N3 1.372, N6 1.374
N3: C2 1.372, C4 1.447, H10 1.009
C4: N3 1.447, O5 1.403, H11 1.086, H12 1.089
O5: C4 1.403, H13 0.963
N6: C2 1.374, C7 1.409, H14 1.004
C7: N6 1.409, C8 1.456, O9 1.431, H15 1.084
C8: C7 1.456, O9 1.428, H16 1.082, H17 1.082
O9: C7 1.431, C8 1.428

Double bond: O1=C2

SMILES: O=C(NCO)N[C@@H]1CO1